Effects of one substituent (calculated, isolated molecules):

Length of the C#C bond:

| substituent | molecule | length of the C#C bond (Å) |
| --- | --- | --- |
| cyano | N#CCC#COc1ccccc1 | 1.201 |
| difluoromethyl | FC(F)CC#COc1ccccc1 | 1.202 |
| H | CC#COc1ccccc1 | 1.202 |
| acetoxy | CC(=O)OCC#COc1ccccc1 | 1.202 |
| methylsulfonyl | CS(=O)(=O)CC#COc1ccccc1 | 1.202 |
| propargyl | C#CCCC#COc1ccccc1 | 1.203 |
| fluoromethyl | FCCC#COc1ccccc1 | 1.203 |

Length of the C-C bond:

| substituent | molecule | length of the C-C bond (Å) |
| --- | --- | --- |
| carbamoyl | NC(=O)CNC(=O)CON=O | 1.516 |
| acetamido | CC(=O)NCNC(=O)CON=O | 1.516 |
| chloro | O=NOCC(=O)NCCl | 1.517 |
| H | CNC(=O)CON=O | 1.518 |
| fluoro | O=NOCC(=O)NCF | 1.518 |
| methyl | CCNC(=O)CON=O | 1.519 |
| benzyl | O=NOCC(=O)NCCc1ccccc1 | 1.519 |
| methoxy | COCNC(=O)CON=O | 1.519 |

Length of the C=O bond:

| substituent | molecule | length of the C=O bond (Å) |
| --- | --- | --- |
| ethynyl | C#CCNC(=O)NC | 1.215 |
| vinyl | C=CCNC(=O)NC | 1.217 |
| methoxy | CNC(=O)NCOC | 1.218 |
| ethyl | CCCNC(=O)NC | 1.218 |
| tert-butyl | CNC(=O)NCC(C)(C)C | 1.218 |
| isopropyl | CNC(=O)NCC(C)C | 1.218 |
| formyl | CNC(=O)NCC=O | 1.218 |
| benzyl | CNC(=O)NCCc1ccccc1 | 1.218 |
| amino | CNC(=O)NCN | 1.220 |
| acetamido | CNC(=O)NCNC(C)=O | 1.221 |
| hydroxy | CNC(=O)NCO | 1.222 |
| carbamoyl | CNC(=O)NCC(N)=O | 1.225 |